# Calculated bond dissociation enthalpies (isolated molecules, 298.15 K, ±0.02 eV)

## Oc1c[nH]c(-c2ccccc2)n1

bond  radicals formed                 bond dissociation enthalpy (eV)
N-H   OC1=C[N]C(c2ccccc2)=N1 + [H]    3.504
O-H   [O]c1c[nH]c(-c2ccccc2)n1 + [H]  3.553
C-H   Oc1c[nH]c(-c2[c]cccc2)n1 + [H]  4.832
C-H   Oc1c[nH]c(-c2c[c]ccc2)n1 + [H]  4.888
C-H   Oc1c[nH]c(-c2cc[c]cc2)n1 + [H]  4.905
C-H   Oc1[c][nH]c(-c2ccccc2)n1 + [H]  5.021
C-O   [OH] + [c]1c[nH]c(-c2ccccc2)n1  5.086
C-C   Oc1c[nH][c]n1 + [c]1ccccc1      5.447

## CP(C)c1cc(SC(Cl)CCO)cc(C(F)F)c1

bond  radicals formed                             bond dissociation enthalpy (eV)
C-S   CP(C)c1cc([S])cc(C(F)F)c1 + OCC[CH]Cl       2.867
C-P   [CH3] + C[P]c1cc(SC(Cl)CCO)cc(C(F)F)c1      3.056
C-Cl  CP(C)c1cc(S[CH]CCO)cc(C(F)F)c1 + [Cl]       3.367
C-C   CP(C)c1cc(S[CH]Cl)cc(C(F)F)c1 + [CH2]CO     3.687
C-P   C[P]C + OCCC(Cl)Sc1c[c]cc(C(F)F)c1          3.736
C-C   [CH2]C(Cl)Sc1cc(C(F)F)cc(P(C)C)c1 + [CH2]O  3.802
C-S   CP(C)c1c[c]cc(C(F)F)c1 + OCCC([S])Cl        3.850
C-H   CP(C)c1cc(S[C](Cl)CCO)cc(C(F)F)c1 + [H]     4.050
C-H   CP(C)c1cc(SC(Cl)CCO)cc([C](F)F)c1 + [H]     4.069
C-O   [CH2]CC(Cl)Sc1cc(C(F)F)cc(P(C)C)c1 + [OH]   4.111
C-H   CP(C)c1cc(SC(Cl)C[CH]O)cc(C(F)F)c1 + [H]    4.125
C-H   [CH2]P(C)c1cc(SC(Cl)CCO)cc(C(F)F)c1 + [H]   4.234
C-H   CP(C)c1cc(SC(Cl)[CH]CO)cc(C(F)F)c1 + [H]    4.334
O-H   CP(C)c1cc(SC(Cl)CC[O])cc(C(F)F)c1 + [H]     4.571
C-C   CP(C)c1c[c]cc(SC(Cl)CCO)c1 + F[CH]F         4.571
C-F   CP(C)c1cc([CH]F)cc(SC(Cl)CCO)c1 + [F]       4.705
C-H   CP(C)c1[c]c(SC(Cl)CCO)cc(C(F)F)c1 + [H]     4.865
C-H   CP(C)c1[c]c(C(F)F)cc(SC(Cl)CCO)c1 + [H]     4.870
C-H   CP(C)c1cc(SC(Cl)CCO)[c]c(C(F)F)c1 + [H]     4.945

## C=C(C)C1CCC1C1CO1

bond  radicals formed              bond dissociation enthalpy (eV)
C-H   C=C(C)[C]1CCC1C1CO1 + [H]    3.774
C-H   [CH2]C(=C)C1CCC1C1CO1 + [H]  3.876
C-H   C=C(C)C1CC[C]1C1CO1 + [H]    4.248
C-C   C=C(C)C1[CH]CC1 + [CH]1CO1   4.311
C-C   C=[C]C1CCC1C1CO1 + [CH3]     4.316
C-C   C=[C]C + [CH]1CCC1C1CO1      4.403
C-H   C=C(C)C1[CH]CC1C1CO1 + [H]   4.407
C-H   C=C(C)C1C[CH]C1C1CO1 + [H]   4.434
C-H   C=C(C)C1CCC1[C]1CO1 + [H]    4.447
C-H   C=C(C)C1CCC1C1[CH]O1 + [H]   4.521
C-H   [CH]=C(C)C1CCC1C1CO1 + [H]   4.849

## C#CCNC(=O)NCCC

bond  radicals formed            bond dissociation enthalpy (eV)
C-N   C#C[CH2] + CCCNC([NH])=O   3.327
C-H   C#C[CH]NC(=O)NCCC + [H]    3.550
C-C   C#CCNC(=O)N[CH2] + [CH2]C  3.593
C-C   C#CCNC(=O)NC[CH2] + [CH3]  3.912
C-N   C#CCNC([NH])=O + [CH2]CC   3.949
C-H   C#CCNC(=O)N[CH]CC + [H]    4.049
C-N   C#CC[NH] + CCCN[C]=O       4.055
C-N   C#CCN[C]=O + CCC[NH]       4.080
C-H   C#CCNC(=O)NC[CH]C + [H]    4.297
C-H   C#CCNC(=O)NCC[CH2] + [H]   4.386
N-H   C#CC[N]C(=O)NCCC + [H]     4.407
N-H   C#CCNC(=O)[N]CCC + [H]     4.426
C-C   [C]#C + [CH2]NC(=O)NCCC    5.039
C-H   [C]#CCNC(=O)NCCC + [H]     5.773

## CC(=O)Nc1cscc1C#N

bond  radicals formed              bond dissociation enthalpy (eV)
C-N   C[C]=O + N#Cc1cscc1[NH]      3.672
C-C   [CH3] + N#Cc1cscc1N[C]=O     3.911
C-H   [CH2]C(=O)Nc1cscc1C#N + [H]  4.244
N-H   CC(=O)[N]c1cscc1C#N + [H]    4.295
C-N   CC([NH])=O + N#Cc1[c]csc1    5.007
C-H   CC(=O)Nc1[c]scc1C#N + [H]    5.158
C-H   CC(=O)Nc1cs[c]c1C#N + [H]    5.179
C-C   CC(=O)Nc1[c]csc1 + [C]#N     5.979

## O=C(O)CC(=O)C=CC1CO1

bond  radicals formed                bond dissociation enthalpy (eV)
C-C   [CH2]C(=O)O + O=[C]C=CC1CO1    3.420
C-C   O=[C]O + [CH2]C(=O)C=CC1CO1    3.685
C-H   O=C(O)CC(=O)C=C[C]1CO1 + [H]   3.763
C-H   O=C(O)[CH]C(=O)C=CC1CO1 + [H]  3.935
C-C   O=[C]CC(=O)O + [CH]=CC1CO1     4.279
C-H   O=C(O)CC(=O)C=CC1[CH]O1 + [H]  4.549
C-C   [CH]=CC(=O)CC(=O)O + [CH]1CO1  4.708
C-H   O=C(O)CC(=O)C=[C]C1CO1 + [H]   4.741
C-O   O=[C]CC(=O)C=CC1CO1 + [OH]     4.750
C-H   O=C(O)CC(=O)[C]=CC1CO1 + [H]   4.798
O-H   [O]C(=O)CC(=O)C=CC1CO1 + [H]   4.817